## Tautomers (computed, isolated molecules, 298.15 K, ±2 kJ/mol)

| tautomer A | tautomer B | ΔH (A to B) (kJ/mol) | ΔG (A to B) (kJ/mol) |
| --- | --- | --- | --- |
| O=[N+]([O-])C1CCN(Cc2ccccc2)C1 | [O-][N+](O)=C1CCN(Cc2ccccc2)C1 | 44 | 44 |
| O=[N+]([O-])C1CCN(Cl)C1 | [O-][N+](O)=C1CCN(Cl)C1 | 47 | 45 |